# Isomers, computed (isolated molecules, 298.15 K, ±0.012 eV)

## C13H14FNO2

isomer: ΔH relative to the lowest isomer listed (eV)
- C=C[C@H](N/C=C/OC(C)=O)c1ccc(F)cc1: 0.075
- C=C[C@H](N/C=C\OC(C)=O)c1ccc(F)cc1: 0.000

## C13H14N2O4S

- O=S(=O)(N[C@H]1Cc2occc2[C@H]2CC[C@H]12)c1cocn1: 0.513
- O=S(=O)(N[C@H]1Cc2occc2[C@@H]2CC[C@H]21)c1cocn1: 0.506
- O=S(=O)(N[C@H]1Cc2occc2[C@H]2CC[C@@H]12)c1cocn1: 0.024
- O=S(=O)(N[C@H]1Cc2occc2[C@@H]2CC[C@@H]21)c1cocn1: 0.000

## C8H9F3O

- C[C@@H]1C=C[C@H](OC(F)(F)F)C=C1: 0.004
- C[C@@H]1C=C[C@@H](OC(F)(F)F)C=C1: 0.000